## Calculated bond strengths (isolated molecules, 298.15 K, some bonds left out, ±2 kJ/mol)

### COCCC(O)(O)[N+](=O)[O-]

bond	radicals formed	bond dissociation enthalpy (kJ/mol)
C-H	COC[CH]C(O)(O)[N+](=O)[O-] + hydrogen atom, [H]	424
C-H	[CH2]OCCC(O)(O)[N+](=O)[O-] + hydrogen atom, [H]	409
C-H	CO[CH]CC(O)(O)[N+](=O)[O-] + hydrogen atom, [H]	402
C-C	[CH2]OC + [CH2]C(O)(O)[N+](=O)[O-]	385
C-O	COCC[C](O)[N+](=O)[O-] + hydroxyl radical, [OH]	381
C-O	methoxy radical, C[O] + [CH2]CC(O)(O)[N+](=O)[O-]	375
C-O	methyl radical, [CH3] + [O]CCC(O)(O)[N+](=O)[O-]	359
C-C	[CH2]COC + O=[N+]([O-])[C](O)O	335
C-N	COCC[C](O)O + O=[N+][O-]	253

### C#CCCSCC1CC1

bond	radicals formed	bond dissociation enthalpy (kJ/mol)
C-H	[C]#CCCSCC1CC1 + hydrogen atom, [H]	558
C-C	[C]#C + [CH2]CSCC1CC1	519
C-H	C#CCCSCC1[CH]C1 + hydrogen atom, [H]	455
C-H	C#CCCSC[C]1CC1 + hydrogen atom, [H]	447
C-H	C#CC[CH]SCC1CC1 + hydrogen atom, [H]	396
C-H	C#CCCS[CH]C1CC1 + hydrogen atom, [H]	384
C-C	C#CCCS[CH2] + [CH]1CC1	382
C-H	C#C[CH]CSCC1CC1 + hydrogen atom, [H]	373
C-S	C#CC[CH2] + [S]CC1CC1	312
C-S	C#CCC[S] + [CH2]C1CC1	299
C-C	C#C[CH2] + [CH2]SCC1CC1	299

### CC(C)c1cc(C(C)(C)C)n[nH]1

bond	radicals formed	bond dissociation enthalpy (kJ/mol)
C-H	CC(C)c1[c]c(C(C)(C)C)n[nH]1 + hydrogen atom, [H]	501
C-C	isopropyl radical, C[CH]C + CC(C)(C)c1c[c][nH]n1	452
C-C	CC(C)c1c[c]n[nH]1 + tert-butyl radical, C[C](C)C	440
C-H	[CH2]C(C)(C)c1cc(C(C)C)[nH]n1 + hydrogen atom, [H]	428
N-H	CC(C)C1=CC(C(C)(C)C)=N[N]1 + hydrogen atom, [H]	425
C-H	[CH2]C(C)c1cc(C(C)(C)C)n[nH]1 + hydrogen atom, [H]	425
C-H	C[C](C)c1cc(C(C)(C)C)n[nH]1 + hydrogen atom, [H]	357
C-C	C[C](C)c1cc(C(C)C)[nH]n1 + methyl radical, [CH3]	323
C-C	methyl radical, [CH3] + C[CH]c1cc(C(C)(C)C)n[nH]1	319

### CC(=O)CC(=O)N(C)COC(C)=O

bond	radicals formed	bond dissociation enthalpy (kJ/mol)
C-O	CC(=O)CC(=O)N(C)C[O] + acetyl radical, C[C]=O	417
C-H	[CH2]C(=O)OCN(C)C(=O)CC(C)=O + hydrogen atom, [H]	413
C-H	CC(=O)CC(=O)N(C)[CH]OC(C)=O + hydrogen atom, [H]	412
C-H	[CH2]C(=O)CC(=O)N(C)COC(C)=O + hydrogen atom, [H]	402
C-H	CC(=O)[CH]C(=O)N(C)COC(C)=O + hydrogen atom, [H]	401
C-H	[CH2]N(COC(C)=O)C(=O)CC(C)=O + hydrogen atom, [H]	396
C-C	CC(=O)CC(=O)N(C)CO[C]=O + methyl radical, [CH3]	396
C-N	CC(=O)C[C]=O + C[N]COC(C)=O	393
C-N	C[N]C(=O)CC(C)=O + [CH2]OC(C)=O	392
C-N	CC(=O)CC(=O)[N]COC(C)=O + methyl radical, [CH3]	389
C-C	methyl radical, [CH3] + CC(=O)OCN(C)C(=O)C[C]=O	357
C-O	[CH2]N(C)C(=O)CC(C)=O + CC([O])=O	355
C-C	[CH2]C(C)=O + CC(=O)OCN(C)[C]=O	341
C-C	acetyl radical, C[C]=O + [CH2]C(=O)N(C)COC(C)=O	340

### Cc1ccc(C=CC(=O)O)cc1

bond	radicals formed	bond dissociation enthalpy (kJ/mol)
C-C	Cc1cc[c]cc1 + [CH]=CC(=O)O	500
C-H	Cc1c[c]c(C=CC(=O)O)cc1 + hydrogen atom, [H]	473
C-H	Cc1[c]cc(C=CC(=O)O)cc1 + hydrogen atom, [H]	472
C-H	Cc1ccc(C=[C]C(=O)O)cc1 + hydrogen atom, [H]	471
O-H	Cc1ccc(C=CC([O])=O)cc1 + hydrogen atom, [H]	458
C-O	Cc1ccc(C=C[C]=O)cc1 + hydroxyl radical, [OH]	454
C-C	[CH]=Cc1ccc(C)cc1 + O=[C]O	443
C-H	Cc1ccc([C]=CC(=O)O)cc1 + hydrogen atom, [H]	442
C-C	methyl radical, [CH3] + O=C(O)C=Cc1cc[c]cc1	434
C-H	[CH2]c1ccc(C=CC(=O)O)cc1 + hydrogen atom, [H]	369

### CC(C)OC(=O)CC(C)(C)C

bond	radicals formed	bond dissociation enthalpy (kJ/mol)
C-H	[CH2]C(C)OC(=O)CC(C)(C)C + hydrogen atom, [H]	430
C-H	[CH2]C(C)(C)CC(=O)OC(C)C + hydrogen atom, [H]	429
C-O	CC(C)[O] + CC(C)(C)C[C]=O	422
C-H	C[C](C)OC(=O)CC(C)(C)C + hydrogen atom, [H]	416
C-H	CC(C)OC(=O)[CH]C(C)(C)C + hydrogen atom, [H]	397
C-C	CC(C)O[C]=O + [CH2]C(C)(C)C	390
C-O	isopropyl radical, C[CH]C + CC(C)(C)CC([O])=O	377
C-C	methyl radical, [CH3] + C[CH]OC(=O)CC(C)(C)C	375
C-C	C[C](C)CC(=O)OC(C)C + methyl radical, [CH3]	364
C-C	[CH2]C(=O)OC(C)C + tert-butyl radical, C[C](C)C	348

### O=C(O)C1CC1B(O)O

bond	radicals formed	bond dissociation enthalpy (kJ/mol)
B-O	O=C(O)C1CC1[B]O + hydroxyl radical, [OH]	629
C-B	O=C(O)C1[CH]C1 + O[B]O	489
O-H	[O]B(O)C1CC1C(=O)O + hydrogen atom, [H]	488
C-H	O=C(O)C1[CH]C1B(O)O + hydrogen atom, [H]	466
O-H	[O]C(=O)C1CC1B(O)O + hydrogen atom, [H]	466
C-O	O=[C]C1CC1B(O)O + hydroxyl radical, [OH]	465
C-H	O=C(O)[C]1CC1B(O)O + hydrogen atom, [H]	451
C-H	O=C(O)C1C[C]1B(O)O + hydrogen atom, [H]	444
C-C	O=[C]O + OB(O)C1[CH]C1	441

### CCNCS

bond	radicals formed	bond dissociation enthalpy (kJ/mol)
C-H	[CH2]CNCS + hydrogen atom, [H]	426
N-H	CC[N]CS + hydrogen atom, [H]	400
C-H	C[CH]NCS + hydrogen atom, [H]	384
C-H	CCN[CH]S + hydrogen atom, [H]	376
S-H	CCNC[S] + hydrogen atom, [H]	364
C-N	ethyl radical, [CH2]C + [NH]CS	349
C-C	methyl radical, [CH3] + [CH2]NCS	346
C-N	CC[NH] + [CH2]S	327
C-S	[CH2]NCC + sulfanyl radical, [SH]	289